Dissociation curves of C=C(C)/C=C/O and hydrogen fluoride, F, O···H (calculated, isolated molecules, molecules kept rigid in the shapes that they have in contact, zero with the same shapes far apart, ±0.4 kJ/mol)

{"distance_angstrom": 1.33, "interaction_energy_kj_per_mol": -2}
{"distance_angstrom": 1.53, "interaction_energy_kj_per_mol": -27}
{"distance_angstrom": 1.73, "interaction_energy_kj_per_mol": -32}
{"distance_angstrom": 1.93, "interaction_energy_kj_per_mol": -29}
{"distance_angstrom": 2.13, "interaction_energy_kj_per_mol": -25}
{"distance_angstrom": 2.43, "interaction_energy_kj_per_mol": -18}
{"distance_angstrom": 2.73, "interaction_energy_kj_per_mol": -13}
{"distance_angstrom": 3.23, "interaction_energy_kj_per_mol": -7}
{"distance_angstrom": 3.73, "interaction_energy_kj_per_mol": -5}
{"distance_angstrom": 4.73, "interaction_energy_kj_per_mol": -2}
{"distance_angstrom": 5.73, "interaction_energy_kj_per_mol": -1}
{"distance_angstrom": 7.73, "interaction_energy_kj_per_mol": 0}